A relaxed molecule: calculated positions (Å); atoms in the order of the SMILES, hydrogens last

CN(C)C[SiH2]Cl

Positions:
C1 -1.255 0.534 1.377
N2 -0.335 0.487 0.254
C3 0.897 1.178 0.597
C4 -0.057 -0.892 -0.152
Si5 0.333 -0.892 -1.977
Cl6 0.975 -2.767 -2.528
H7 -1.456 1.571 1.640
H8 -2.195 0.059 1.104
H9 -0.849 0.023 2.263
H10 1.393 0.719 1.466
H11 1.591 1.153 -0.242
H12 0.680 2.218 0.830
H13 -0.963 -1.490 -0.029
H14 0.719 -1.371 0.465
H15 -0.881 -0.589 -2.746
H16 1.402 0.059 -2.323